## Calculated reaction energies (gas phase, 298.15 K, from a machine-learned potential, ±0.8 kcal/mol)

reaction	type	reaction enthalpy (kcal/mol)	Gibbs energy of reaction (kcal/mol)
NCC(Cl)NC(=O)c1ccccc1 + O -> NCC(O)NC(=O)c1ccccc1 + Cl	exchange of chlorine for hydroxyl	-0.4	0.6
NCC(Cl)NC(=O)c1ccccc1 + C -> CC(Cl)NC(=O)c1ccccc1 + CN	exchange of groups with methane	7.8	5.3
NCC(Cl)NC(=O)c1ccccc1 + O[N+](=O)[O-] -> NCC(Cl)NC(=O)c1cccc([N+](=O)[O-])c1 + O	nitration of the aromatic ring with nitric acid	-25.9	-24.2
NCC(Cl)NC(=O)c1ccccc1 + O -> NCC(N)Cl + O=C(O)c1ccccc1	hydrolysis of the C(=O)-N bond	2.0	0.4
NCC(Cl)NC(=O)c1ccccc1 -> NC=CNC(=O)c1ccccc1 + Cl	loss of hydrogen chloride	11.8	1.4
NCC(Cl)NC(=O)c1ccccc1 + ClCl -> NC(Cl)C(Cl)NC(=O)c1ccccc1 + Cl	chlorination of a saturated carbon	-31.8	-31.0
NCC(Cl)NC(=O)c1ccccc1 + ClCl -> NCC(Cl)NC(=O)c1cccc(Cl)c1 + Cl	chlorination of the aromatic ring	-29.0	-28.3
NCC(Cl)NC(=O)c1ccccc1 + ClCl -> NCC(Cl)NC(=O)c1ccccc1Cl + Cl	chlorination of the aromatic ring	-24.5	-23.9
NCC(F)NC(=O)c1ccccc1 + O -> NCC(N)F + O=C(O)c1ccccc1	hydrolysis of the C(=O)-N bond	1.8	0.4
NCC(F)NC(=O)c1ccccc1 + ClCl -> NCC(F)NC(=O)c1ccccc1Cl + Cl	chlorination of the aromatic ring	-26.4	-25.7
NCC(F)NC(=O)c1ccccc1 + C -> CC(F)NC(=O)c1ccccc1 + CN	exchange of groups with methane	7.1	4.7
NCC(F)NC(=O)c1ccccc1 + O[N+](=O)[O-] -> NCC(F)NC(=O)c1ccccc1[N+](=O)[O-] + O	nitration of the aromatic ring with nitric acid	-24.9	-23.3
NCC(F)NC(=O)c1ccccc1 + ClCl -> NCC(F)NC(=O)c1cccc(Cl)c1 + Cl	chlorination of the aromatic ring	-28.9	-28.3
NCC(F)NC(=O)c1ccccc1 + ClCl -> NCC(F)(Cl)NC(=O)c1ccccc1 + Cl	chlorination of a saturated carbon	-26.2	-24.9
NCC(F)NC(=O)c1ccccc1 + O[N+](=O)[O-] -> NCC(F)NC(=O)c1ccc([N+](=O)[O-])cc1 + O	nitration of the aromatic ring with nitric acid	-29.4	-28.0
NCC(F)NC(=O)c1ccccc1 + C -> Cc1ccccc1 + NCC(F)NC=O	exchange of groups with methane	8.9	5.8
NCC(NC(=O)c1ccccc1)C(=O)O + C -> CC(=O)O + NCCNC(=O)c1ccccc1	exchange of groups with methane	7.2	2.6
NCC(NC(=O)c1ccccc1)C(=O)O -> NCCNC(=O)c1ccccc1 + O=C=O	loss of carbon dioxide	-1.9	-14.5
NCC(NC(=O)c1ccccc1)C(=O)O + CN -> CNC(=O)C(CN)NC(=O)c1ccccc1 + O	condensation of the acid with methylamine	-8.8	-8.5
NCC(NC(=O)c1ccccc1)C(=O)O + O -> NCC(N)C(=O)O + O=C(O)c1ccccc1	hydrolysis of the C(=O)-N bond	7.1	4.4
NCC(NC(=O)c1ccccc1)C(=O)O + C -> CCN + O=C(O)CNC(=O)c1ccccc1	exchange of groups with methane	10.1	5.9
NCC(NC(=O)c1ccccc1)C(=O)O + ClCl -> NC(Cl)C(NC(=O)c1ccccc1)C(=O)O + Cl	chlorination of a saturated carbon	-30.5	-29.8
NCC(NC(=O)c1ccccc1)C(=O)O + CO -> COC(=O)C(CN)NC(=O)c1ccccc1 + O	esterification with methanol	-2.1	-2.1
NCC(NC(=O)c1ccccc1)C(=O)O + ClCl -> NCC(NC(=O)c1ccccc1Cl)C(=O)O + Cl	chlorination of the aromatic ring	-25.7	-25.1